Reaction enthalpies from bond strengths, calculated (gas phase, 298.15 K, bond dissociation enthalpies in kcal/mol, ±0.5 kcal/mol):

Cc1cccc(C)c1 + Cl → Cc1cccc(C)c1Cl + [H][H]
Broken: C-H in Cc1cccc(C)c1 112.3, Cl-H in Cl 103.0
Formed: C-Cl in Cc1cccc(C)c1Cl 98.2, H-H in [H][H] 104.1
ΔH = 215.3 - 202.3 = 13.0 kcal/mol

Cc1cccc(CCO)c1 + Cl → Cc1cccc(Cl)c1 + CCO
Broken: C-C in Cc1cccc(CCO)c1 104.0, Cl-H in Cl 103.0
Formed: C-Cl in Cc1cccc(Cl)c1 97.0, C-H in CCO 101.9
ΔH = 207.0 - 198.9 = 8.1 kcal/mol